Heats of reaction (computed, isolated molecules, 298.15 K, machine-learned potential, ±3 kJ/mol)

reaction: type | heat of reaction (kJ/mol)
CC(=O)Oc1cncnc1 + ClCl (chlorine) -> CC(=O)Oc1cncnc1Cl + Cl (hydrogen chloride): chlorination of the aromatic ring | -126
CCCC(=O)NCOC + ClCl (chlorine) -> COCNC(=O)CCCCl + Cl (hydrogen chloride): chlorination of a saturated carbon | -124
CCn1ccc(N)n1 + O[N+](=O)[O-] (nitric acid) -> CCn1nc(N)cc1[N+](=O)[O-] + O (water): nitration of the aromatic ring with nitric acid | -109